Conformers, calculated (isolated molecules, atoms numbered as in the SMILES, hydrogens last, from a machine-learned potential, ±0.4 kJ/mol)

**COC(=O)[C@@]1(C(N)=O)CO[C@@H](C(F)(F)F)[C@H]1Cl**

conformer: shape | relative energy (kJ/mol)
- 1: C1-O2-C3-O4 -3°; O2-C3-C5-C6 74°; C3-C5-C6-N7 53°; C5-C6-N7-H21 -2°; O10-C11-C12-F13 51° | 0.00
- 2: C1-O2-C3-O4 1°; O2-C3-C5-C6 -118°; C3-C5-C6-N7 -51°; C5-C6-N7-H21 176°; O10-C11-C12-F13 50°; hydrogen bond N7-H···O4 2.05 Å | 1.71
- 3: C1-O2-C3-O4 -3°; O2-C3-C5-C6 71°; C3-C5-C6-N7 -55°; C5-C6-N7-H21 177°; O10-C11-C12-F13 49° | 7.72
- 4: C1-O2-C3-O4 2°; O2-C3-C5-C6 -98°; C3-C5-C6-N7 58°; C5-C6-N7-H21 -180°; O10-C11-C12-F13 173° | 8.27

**CC(=O)Nc1cccc2cc(F)[nH]c12**

- 1: C1-C2-N4-C5 176°; C2-N4-C5-C6 -153°; hydrogen bond N13-H···O3 1.87 Å | 0.00
- 2: C1-C2-N4-C5 7°; C2-N4-C5-C6 94° | 20.44
- 3: C1-C2-N4-C5 -178°; C2-N4-C5-C6 28° | 25.21

**CCCOc1cccc(C=O)c1**

- 1: C1-C2-C3-O4 -64°; C2-C3-O4-C5 179°; C3-O4-C5-C6 -179°; C8-C9-C10-O11 179° | 0.00
- 2: C1-C2-C3-O4 -179°; C2-C3-O4-C5 180°; C3-O4-C5-C6 179°; C8-C9-C10-O11 -180° | 0.59
- 3: C1-C2-C3-O4 -63°; C2-C3-O4-C5 180°; C3-O4-C5-C6 0°; C8-C9-C10-O11 -1° | 3.59
- 4: C1-C2-C3-O4 -63°; C2-C3-O4-C5 179°; C3-O4-C5-C6 -179°; C8-C9-C10-O11 0° | 3.77
- 5: C1-C2-C3-O4 180°; C2-C3-O4-C5 -180°; C3-O4-C5-C6 0°; C8-C9-C10-O11 1° | 4.18

**OC/N=C/CC(F)(F)F**

- 1: H10-O1-C2-N3 -82°; O1-C2-N3-C4 -3°; N3-C4-C5-C6 127°; C4-C5-C6-F7 179° | 0.00
- 2: H10-O1-C2-N3 176°; O1-C2-N3-C4 -1°; N3-C4-C5-C6 125°; C4-C5-C6-F7 61° | 3.06
- 3: H10-O1-C2-N3 -52°; O1-C2-N3-C4 -127°; N3-C4-C5-C6 124°; C4-C5-C6-F7 -60° | 3.56
- 4: H10-O1-C2-N3 50°; O1-C2-N3-C4 127°; N3-C4-C5-C6 129°; C4-C5-C6-F7 59° | 4.36
- 5: H10-O1-C2-N3 -179°; O1-C2-N3-C4 0°; N3-C4-C5-C6 0°; C4-C5-C6-F7 62° | 10.66

15
OC/N=C/CC(F)(F)F conformer 1, 0.00 kJ/mol
O -0.01 2.57 -1.02
C 0.01 1.46 -1.89
N -0.15 0.15 -1.28
C -0.24 0.07 -0.02
C -0.42 -1.27 0.63
C 0.61 -1.52 1.69
F 0.42 -2.71 2.28
F 0.57 -0.59 2.65
F 1.85 -1.52 1.19
H -0.92 2.80 -0.83
H -0.76 1.55 -2.66
H 0.98 1.46 -2.37
H -0.20 0.94 0.62
H -1.39 -1.32 1.12
H -0.35 -2.06 -0.12

15
OC/N=C/CC(F)(F)F conformer 2, 3.06 kJ/mol
O 2.27 1.02 -0.86
C 1.52 1.76 0.09
N 0.41 1.02 0.62
C 0.20 -0.15 0.20
C -0.95 -0.94 0.76
C -1.87 -1.43 -0.32
F -1.24 -2.25 -1.18
F -2.39 -0.43 -1.04
F -2.89 -2.12 0.20
H 2.95 1.59 -1.22
H 2.15 2.04 0.94
H 1.11 2.67 -0.36
H 0.82 -0.63 -0.56
H -0.58 -1.82 1.28
H -1.52 -0.32 1.45

15
OC/N=C/CC(F)(F)F conformer 3, 3.56 kJ/mol
O -1.60 -2.63 1.33
C -1.27 -1.92 0.17
N -0.13 -1.05 0.42
C -0.27 0.17 0.13
C 0.85 1.14 0.36
C 1.23 1.87 -0.90
F 1.63 1.04 -1.86
F 2.23 2.73 -0.68
F 0.20 2.58 -1.39
H -0.80 -3.05 1.65
H -2.17 -1.36 -0.11
H -0.99 -2.59 -0.64
H -1.19 0.57 -0.29
H 1.73 0.61 0.73
H 0.56 1.89 1.09

15
OC/N=C/CC(F)(F)F conformer 4, 4.36 kJ/mol
O -1.83 -2.61 -0.08
C -1.49 -1.55 -0.93
N -1.13 -0.38 -0.14
C -0.01 0.16 -0.40
C 0.43 1.39 0.33
C 1.82 1.24 0.90
F 2.72 0.99 -0.06
F 1.90 0.25 1.79
F 2.21 2.36 1.52
H -2.47 -2.28 0.55
H -0.67 -1.90 -1.55
H -2.33 -1.26 -1.56
H 0.66 -0.24 -1.16
H 0.46 2.24 -0.35
H -0.26 1.60 1.15